# Computed electron affinities of radicals (isolated molecules, 298.15 K, from a machine-learned potential, ±0.03 eV)

radical: anion, electron affinity (eV)
C#Cc1cc(C[NH])ccc1OC(C)=O: C#Cc1cc(C[NH-])ccc1OC(C)=O, 1.251
C#Cc1cc(CN)ccc1OC([CH2])=O: C#Cc1cc(CN)ccc1OC([CH2-])=O, 2.319
[C]#Cc1cc(CN)ccc1OC(C)=O: [C-]#Cc1cc(CN)ccc1OC(C)=O, 3.459